Calculated conformers (gas phase, atoms numbered as in the SMILES, hydrogens last, from a machine-learned potential, ±0.004 eV)

CC(=O)C[C@@H](C)[C@@H]1C[C@@H]2CCN[C@]21N[Si](C)(C)CC=O

conformer,shape,energy above the lowest (eV)
1,C1-C2-C4-C5 66°; C2-C4-C5-C6 57°; C4-C5-C7-C8 176°; N12-C13-N14-Si15 22°; C13-N14-Si15-C16 -77°,0.000
2,C1-C2-C4-C5 119°; C2-C4-C5-C6 176°; C4-C5-C7-C8 -173°; N12-C13-N14-Si15 -6°; C13-N14-Si15-C16 42°,0.051
3,C1-C2-C4-C5 140°; C2-C4-C5-C6 175°; C4-C5-C7-C8 -173°; N12-C13-N14-Si15 -89°; C13-N14-Si15-C16 -55°; hydrogen bond N14-H···O3 2.02 Å,0.141
4,C1-C2-C4-C5 136°; C2-C4-C5-C6 176°; C4-C5-C7-C8 -174°; N12-C13-N14-Si15 -87°; C13-N14-Si15-C16 -61°; hydrogen bond N14-H···O3 2.03 Å,0.152
5,C1-C2-C4-C5 -171°; C2-C4-C5-C6 68°; C4-C5-C7-C8 175°; N12-C13-N14-Si15 45°; C13-N14-Si15-C16 -14°,0.228

CC(=O)C[C@@H](C)[C@H]1C[C@@H]2CCN[C@@]21N[Si](C)(C)CC=O

conformer,shape,energy above the lowest (eV)
1,C1-C2-C4-C5 -164°; C2-C4-C5-C6 71°; C4-C5-C7-C8 60°; N12-C13-N14-Si15 28°; C13-N14-Si15-C16 166°; hydrogen bond N12-H···O20 2.29 Å,0.000
2,C1-C2-C4-C5 -163°; C2-C4-C5-C6 69°; C4-C5-C7-C8 60°; N12-C13-N14-Si15 13°; C13-N14-Si15-C16 172°,0.027
3,C1-C2-C4-C5 -164°; C2-C4-C5-C6 72°; C4-C5-C7-C8 60°; N12-C13-N14-Si15 32°; C13-N14-Si15-C16 -81°,0.092
4,C1-C2-C4-C5 57°; C2-C4-C5-C6 59°; C4-C5-C7-C8 60°; N12-C13-N14-Si15 32°; C13-N14-Si15-C16 50°,0.136
5,C1-C2-C4-C5 59°; C2-C4-C5-C6 58°; C4-C5-C7-C8 60°; N12-C13-N14-Si15 30°; C13-N14-Si15-C16 164°,0.210

CC(=O)C[C@@H](C)[C@H]1C[C@@H]2CCN[C@]21N[Si](C)(C)CC=O

conformer,shape,energy above the lowest (eV)
1,C1-C2-C4-C5 -55°; C2-C4-C5-C6 166°; C4-C5-C7-C8 69°; N12-C13-N14-Si15 93°; C13-N14-Si15-C16 -164°; hydrogen bond N12-H···O20 2.12 Å,0.000
2,C1-C2-C4-C5 -166°; C2-C4-C5-C6 72°; C4-C5-C7-C8 74°; N12-C13-N14-Si15 27°; C13-N14-Si15-C16 165°,0.047
3,C1-C2-C4-C5 -164°; C2-C4-C5-C6 71°; C4-C5-C7-C8 70°; N12-C13-N14-Si15 41°; C13-N14-Si15-C16 44°,0.068
4,C1-C2-C4-C5 58°; C2-C4-C5-C6 59°; C4-C5-C7-C8 69°; N12-C13-N14-Si15 117°; C13-N14-Si15-C16 80°,0.116
5,C1-C2-C4-C5 -167°; C2-C4-C5-C6 71°; C4-C5-C7-C8 69°; N12-C13-N14-Si15 81°; C13-N14-Si15-C16 -149°,0.131

CC(=O)C[C@@H](C)N1CNC[C@@H](C)C1

conformer,shape,energy above the lowest (eV)
1,C1-C2-C4-C5 112°; C2-C4-C5-C6 173°; C4-C5-N7-C8 156°; C5 on N7 equatorial; C12 on C11 equatorial,0.000
2,C1-C2-C4-C5 -61°; C2-C4-C5-C6 -170°; C4-C5-N7-C8 -68°; C5 on N7 equatorial; C12 on C11 axial,0.019
3,C1-C2-C4-C5 -169°; C2-C4-C5-C6 73°; C4-C5-N7-C8 -54°; C5 on N7 equatorial; C12 on C11 equatorial,0.043
4,C1-C2-C4-C5 114°; C2-C4-C5-C6 173°; C4-C5-N7-C8 -79°; C5 on N7 equatorial; C12 on C11 axial,0.057
5,C1-C2-C4-C5 -173°; C2-C4-C5-C6 72°; C4-C5-N7-C8 -73°; C5 on N7 equatorial; C12 on C11 axial,0.082